**Computed conformers (gas phase, atoms numbered as in the SMILES, hydrogens last, from a machine-learned potential, ±0.4 kJ/mol)**

O=C(NC1CCCCCCC1)[C@]12CCCC[C@]1(CCO)OCC2

conformer	shape	energy above the lowest (kJ/mol)
1	O1-C2-N3-C4 2°; C2-N3-C4-C5 76°; O1-C2-C12-C13 -30°; C16-C17-C18-C19 -66°; C17-C18-C19-O20 -68°; C2 on C12 axial; C23 on C12 equatorial; C18 on C17 axial; O21 on C17 equatorial; hydrogen bond N3-H···O21 1.94 Å; hydrogen bond O20-H···O21 1.96 Å	0.0
2	O1-C2-N3-C4 -4°; C2-N3-C4-C5 156°; O1-C2-C12-C13 -31°; C16-C17-C18-C19 -65°; C17-C18-C19-O20 -68°; C2 on C12 axial; C23 on C12 equatorial; C18 on C17 axial; O21 on C17 equatorial; hydrogen bond N3-H···O21 1.93 Å; hydrogen bond O20-H···O21 1.96 Å	0.2
3	O1-C2-N3-C4 -2°; C2-N3-C4-C5 151°; O1-C2-C12-C13 -30°; C16-C17-C18-C19 -59°; C17-C18-C19-O20 -173°; C2 on C12 axial; C23 on C12 equatorial; C18 on C17 axial; O21 on C17 equatorial; hydrogen bond N3-H···O21 1.93 Å	3.5
4	O1-C2-N3-C4 6°; C2-N3-C4-C5 88°; O1-C2-C12-C13 -25°; C16-C17-C18-C19 -60°; C17-C18-C19-O20 94°; C2 on C12 axial; C23 on C12 equatorial; C18 on C17 axial; O21 on C17 equatorial; hydrogen bond N3-H···O21 1.92 Å	15.3
5	O1-C2-N3-C4 4°; C2-N3-C4-C5 -80°; O1-C2-C12-C13 -29°; C16-C17-C18-C19 -60°; C17-C18-C19-O20 -167°; C2 on C12 axial; C23 on C12 equatorial; C18 on C17 axial; O21 on C17 equatorial; hydrogen bond N3-H···O21 1.90 Å	20.6

O=C(NC1CCCCCCC1)[C@]12CCCC[C@@]1(CCO)OCC2

conformer	shape	energy above the lowest (kJ/mol)
1	O1-C2-N3-C4 4°; C2-N3-C4-C5 -158°; O1-C2-C12-C13 80°; C16-C17-C18-C19 64°; C17-C18-C19-O20 66°; C2 on C12 axial; C23 on C12 equatorial; C18 on C17 equatorial; O21 on C17 axial; hydrogen bond O20-H···O21 1.96 Å	0.0
2	O1-C2-N3-C4 -6°; C2-N3-C4-C5 -79°; O1-C2-C12-C13 82°; C16-C17-C18-C19 63°; C17-C18-C19-O20 66°; C2 on C12 axial; C23 on C12 equatorial; C18 on C17 equatorial; O21 on C17 axial; hydrogen bond O20-H···O21 1.96 Å	1.8
3	O1-C2-N3-C4 2°; C2-N3-C4-C5 -57°; O1-C2-C12-C13 85°; C16-C17-C18-C19 63°; C17-C18-C19-O20 172°; C2 on C12 axial; C23 on C12 equatorial; C18 on C17 equatorial; O21 on C17 axial	15.9
4	O1-C2-N3-C4 -8°; C2-N3-C4-C5 -75°; O1-C2-C12-C13 -128°; C16-C17-C18-C19 59°; C17-C18-C19-O20 -85°; C2 on C12 axial; C23 on C12 equatorial; C18 on C17 equatorial; O21 on C17 axial	16.1
5	O1-C2-N3-C4 -3°; C2-N3-C4-C5 60°; O1-C2-C12-C13 -126°; C16-C17-C18-C19 63°; C17-C18-C19-O20 66°; C2 on C12 axial; C23 on C12 equatorial; C18 on C17 equatorial; O21 on C17 axial; hydrogen bond O20-H···O21 1.95 Å	20.1

CC(=O)C(=O)CCC(=O)S(C)(=O)=O

conformer	shape	energy above the lowest (kJ/mol)
1	C1-C2-C4-O5 20°; C2-C4-C6-C7 168°; C4-C6-C7-C8 -55°; C6-C7-C8-O9 145°; C7-C8-S10-C11 -172°	0.0
2	C1-C2-C4-O5 -5°; C2-C4-C6-C7 -174°; C4-C6-C7-C8 67°; C6-C7-C8-O9 5°; C7-C8-S10-C11 176°	0.1
3	C1-C2-C4-O5 -3°; C2-C4-C6-C7 -173°; C4-C6-C7-C8 68°; C6-C7-C8-O9 2°; C7-C8-S10-C11 179°	0.1
4	C1-C2-C4-O5 1°; C2-C4-C6-C7 -177°; C4-C6-C7-C8 -176°; C6-C7-C8-O9 7°; C7-C8-S10-C11 -178°	5.4

COC(=O)c1c(C(N)=O)cc(OC)cc1C(F)F

conformer	shape	energy above the lowest (kJ/mol)
1	C1-O2-C3-O4 5°; O2-C3-C5-C6 -123°; C5-C6-C7-N8 -39°; C6-C7-N8-H22 9°; C10-C11-O12-C13 0°; hydrogen bond N8-H···O4 1.89 Å	0.0
2	C1-O2-C3-O4 8°; O2-C3-C5-C6 49°; C5-C6-C7-N8 -139°; C6-C7-N8-H22 175°; C10-C11-O12-C13 179°	0.7
3	C1-O2-C3-O4 4°; O2-C3-C5-C6 -123°; C5-C6-C7-N8 -43°; C6-C7-N8-H22 178°; C10-C11-O12-C13 179°; hydrogen bond N8-H···O4 1.91 Å	3.6
4	C1-O2-C3-O4 -6°; O2-C3-C5-C6 126°; C5-C6-C7-N8 -45°; C6-C7-N8-H22 -9°; C10-C11-O12-C13 180°	13.7

C[Si](C)(C)[C@H]1CCN[C@H](Cl)[C@@H]1C(N)=O

conformer	shape	energy above the lowest (kJ/mol)
1	C1-Si2-C5-C6 -72°; C9-C11-C12-N13 -60°; C11-C12-N13-H32 15°; Si2 on C5 equatorial; Cl10 on C9 axial; C12 on C11 equatorial	0.0
2	C1-Si2-C5-C6 10°; C9-C11-C12-N13 64°; C11-C12-N13-H32 -3°; Si2 on C5 equatorial; Cl10 on C9 axial; C12 on C11 equatorial	6.3
3	C1-Si2-C5-C6 -66°; C9-C11-C12-N13 76°; C11-C12-N13-H32 -171°; Si2 on C5 equatorial; Cl10 on C9 axial; C12 on C11 equatorial	10.6
4	C1-Si2-C5-C6 42°; C9-C11-C12-N13 -40°; C11-C12-N13-H32 14°; Si2 on C5 axial; Cl10 on C9 equatorial; C12 on C11 axial; hydrogen bond N13-H···N8 2.10 Å	19.2
5	C1-Si2-C5-C6 48°; C9-C11-C12-N13 -63°; C11-C12-N13-H32 177°; Si2 on C5 equatorial; Cl10 on C9 axial; C12 on C11 equatorial	23.6

C[Si](C)(C)[C@H]1CCN[C@@H](Cl)[C@H]1C(N)=O

conformer	shape	energy above the lowest (kJ/mol)
1	C1-Si2-C5-C6 -161°; C9-C11-C12-N13 -2°; C11-C12-N13-H32 29°; Si2 on C5 axial; Cl10 on C9 axial; C12 on C11 equatorial	0.0
2	C1-Si2-C5-C6 -177°; C9-C11-C12-N13 -119°; C11-C12-N13-H32 21°; Si2 on C5 equatorial; Cl10 on C9 equatorial; C12 on C11 axial; hydrogen bond N8-H···O14 2.28 Å	3.3
3	C1-Si2-C5-C6 -159°; C9-C11-C12-N13 172°; C11-C12-N13-H32 -176°; Si2 on C5 axial; Cl10 on C9 axial; C12 on C11 equatorial	10.8
4	C1-Si2-C5-C6 -111°; C9-C11-C12-N13 -56°; C11-C12-N13-H32 172°; Si2 on C5 axial; Cl10 on C9 axial; C12 on C11 equatorial	18.3